# Electron affinities of radicals (computed, isolated molecules, 298.15 K, ±0.5 kcal/mol)

| radical | anion | electron affinity (kcal/mol) |
| --- | --- | --- |
| [NH]CN1CCN(c2ccccc2)CC1 | [NH-]CN1CCN(c2ccccc2)CC1 | 29.4 |
| [CH2]C(=O)NC1=CCC1 | [CH2-]C(=O)NC1=CCC1 | 42.2 |
| [NH]C(CC=O)C[N+](=O)[O-] | [NH-]C(CC=O)C[N+](=O)[O-] | 43.9 |
| CC(=O)[N]C1=CCC1 | CC(=O)[N-]C1=CCC1 | 54.9 |
| [CH2]C(=O)OCOc1cccc(OC)c1 | [CH2-]C(=O)OCOc1cccc(OC)c1 | 55.1 |
| NC([CH]C=O)C[N+](=O)[O-] | NC([CH-]C=O)C[N+](=O)[O-] | 58.3 |
| CS(=O)(=O)[CH]OC(=S)CCF | CS(=O)(=O)[CH-]OC(=S)CCF | 59.6 |
| [CH2]S(=O)(=O)COC(=S)CCF | [CH2-]S(=O)(=O)COC(=S)CCF | 65.0 |
| CN(CNO)c1cc(C(=O)Nc2nccnn2)ncc1[O] | CN(CNO)c1cc(C(=O)Nc2nccnn2)ncc1[O-] | 71.6 |
| CN(CNO)c1cc(C(=O)[N]c2nccnn2)ncc1O | CN(CNO)c1cc(C(=O)[N-]c2nccnn2)ncc1O | 79.3 |